**Calculated conformers (isolated molecules, atoms numbered as in the SMILES, hydrogens last, ±0.1 kcal/mol)**

**CC(C)(C)BCF**

| conformer | shape | energy above the lowest (kcal/mol) |
| --- | --- | --- |
| 1 | C1-C2-B5-C6 179°; C2-B5-C6-F7 -1° | 0.00 |
| 2 | C1-C2-B5-C6 116°; C2-B5-C6-F7 -178° | 0.39 |
| 3 | C1-C2-B5-C6 0°; C2-B5-C6-F7 0° | 0.76 |
| 4 | C1-C2-B5-C6 180°; C2-B5-C6-F7 180° | 1.83 |

**CC(C)(C)BC[Si](C)(C)C**

| conformer | shape | energy above the lowest (kcal/mol) |
| --- | --- | --- |
| 1 | C1-C2-B5-C6 8°; C2-B5-C6-Si7 -104°; B5-C6-Si7-C8 -179° | 0.00 |
| 2 | C1-C2-B5-C6 -1°; C2-B5-C6-Si7 -99°; B5-C6-Si7-C8 73° | 0.06 |
| 3 | C1-C2-B5-C6 108°; C2-B5-C6-Si7 107°; B5-C6-Si7-C8 72° | 0.08 |
| 4 | C1-C2-B5-C6 -96°; C2-B5-C6-Si7 -98°; B5-C6-Si7-C8 -118° | 0.70 |